# Calculated geometry (isolated molecules, Å, at the energy minimum)

## COc1ncccc1N(C)C, C8H12N2O

Rotational constants (GHz): 1.447, 1.114, 0.667

23
COc1ncccc1N(C)C C8H12N2O
H -1.751 0.403 -1.921
H 0.775 0.790 3.404
C 1.223 -1.715 -0.879
N -0.164 -1.361 -0.598
C -0.392 -0.004 -0.318
H -2.142 2.759 -1.237
H 1.538 -1.346 -1.864
C -1.473 2.128 -0.671
H -0.884 -3.025 -1.588
C 0.208 0.608 0.818
N 0.016 1.857 1.173
H 1.315 -2.800 -0.871
H 2.155 -0.327 3.210
C -0.816 2.614 0.434
H -0.951 3.633 0.769
H 1.875 -1.305 -0.118
C 1.561 0.447 2.735
C -1.250 0.800 -1.051
O 1.007 -0.170 1.576
H -2.090 -1.767 -1.298
H 2.183 1.296 2.463
H -0.889 -1.569 -2.594
C -1.054 -1.950 -1.576

## COc1ncccc1S(C)(=O)=O, C7H9NO3S

Rotational constants (GHz): 1.233, 0.780, 0.535

21
COc1ncccc1S(C)(=O)=O C7H9NO3S
C 0.410 -0.789 2.726
O 0.110 -0.855 1.330
H -0.804 1.439 -2.394
C -0.035 0.312 0.693
H -0.356 -0.227 3.254
N 0.182 1.439 1.344
H 1.480 -1.619 -1.989
H 0.222 3.489 1.239
H 0.490 -3.107 -1.942
O -1.788 -1.939 -0.769
C 0.043 2.589 0.667
H 0.975 -2.322 -0.410
H 0.425 -1.821 3.058
H 1.375 -0.316 2.889
C -0.400 0.269 -0.667
H -0.393 3.612 -1.165
S -0.790 -1.236 -1.512
O -1.032 -0.879 -2.881
C -0.524 1.463 -1.351
C 0.709 -2.162 -1.449
C -0.299 2.658 -0.670

## 2-dimethylphosphorylpyridine, CP(C)(=O)c1ccccn1, C7H10NOP

Rotational constants (GHz): 2.326, 0.813, 0.719

20
CP(C)(=O)c1ccccn1 C7H10NOP
H 1.507 3.436 0.518
C 0.148 0.374 0.097
H 0.151 1.709 1.764
H 2.185 2.924 -1.834
C 1.227 2.503 0.051
H 0.442 -2.561 -0.169
H -0.406 -3.208 1.262
H -2.865 -0.288 -0.114
H 1.064 -2.239 1.467
N 0.507 0.089 -1.165
H 1.502 0.760 -2.831
O -1.168 -0.450 2.351
C 1.605 2.221 -1.253
C -2.235 -1.176 -0.101
H -1.892 -1.398 -1.110
C 0.166 -2.370 0.866
P -0.830 -0.877 0.979
C 0.481 1.558 0.746
C 1.222 1.006 -1.815
H -2.811 -2.013 0.291

## CP(C)c1cccnc1-c1ccc(C#N)cc1, C14H13N2P

Rotational constants (GHz): 0.788, 0.269, 0.217

30
CP(C)c1cccnc1-c1ccc(C#N)cc1 C14H13N2P
C -1.781 0.926 -1.200
H 2.976 -1.981 2.254
H -0.851 -1.151 2.296
H 0.518 3.928 -0.409
C -0.343 -0.187 2.265
C 1.979 -1.682 2.575
H 2.066 -1.284 3.586
C 1.396 -2.531 -0.255
C 1.048 -3.206 -1.416
C -2.032 4.608 -0.765
H -0.232 0.194 3.280
C 0.402 1.799 -0.673
H 1.412 -4.204 -1.612
H -0.948 0.522 1.703
C 0.920 -1.240 -0.019
C -2.315 2.202 -1.136
C -0.424 0.709 -0.950
H 1.458 1.647 -0.506
C -1.484 3.285 -0.838
H -2.409 0.082 -1.446
C 0.112 -0.675 -1.029
C -0.121 3.083 -0.616
C 0.198 -2.577 -2.312
N -2.476 5.676 -0.702
H 2.031 -3.019 0.470
H -0.126 -3.075 -3.216
H 1.324 -2.554 2.595
P 1.334 -0.325 1.523
N -0.265 -1.341 -2.128
H -3.366 2.370 -1.318

## CP(C)c1cccnc1CN, C8H13N2P

Rotational constants (GHz): 1.244, 0.888, 0.574

24
CP(C)c1cccnc1CN C8H13N2P
C 0.514 -0.178 -0.330
H 0.650 -1.150 -2.250
H 0.944 1.020 -3.179
C 0.655 -0.411 1.051
H 0.506 1.652 1.622
C 1.025 -2.512 -0.646
H -2.209 0.735 -0.958
C 0.478 0.667 2.086
H -0.402 2.153 -3.179
H 1.190 -3.367 -1.285
C -0.030 1.228 -2.739
H -0.856 -0.438 3.139
H -0.910 1.143 3.509
H -1.779 1.490 0.585
H -2.086 2.506 -0.838
H 1.324 -3.595 1.189
H -0.724 0.423 -2.987
N 0.929 -1.614 1.567
C -1.665 1.560 -0.496
P 0.120 1.508 -0.933
H 1.322 0.595 2.778
N -0.823 0.492 2.739
C 0.724 -1.266 -1.178
C 1.103 -2.639 0.732

## CP(C)c1cccnc1F, C7H9FNP

Rotational constants (GHz): 2.066, 0.874, 0.732

19
CP(C)c1cccnc1F C7H9FNP
C 0.235 -0.809 2.357
H 0.163 -1.658 3.037
H 0.292 3.330 -2.392
F 1.986 0.218 0.012
C 0.075 2.463 -1.784
P -0.698 -1.226 0.831
H -2.432 0.537 -0.612
C -1.432 0.908 -0.792
C -0.355 0.242 -0.212
H -2.050 2.557 -2.043
C -1.225 2.031 -1.588
H 1.467 -2.138 0.062
C 0.432 -2.471 0.092
C 0.896 0.798 -0.505
N 1.137 1.848 -1.244
H 1.283 -0.590 2.166
H 0.096 -2.706 -0.916
H -0.234 0.047 2.841
H 0.364 -3.380 0.689